Conformers, computed (gas phase, atoms numbered as in the SMILES, hydrogens last, ±0.4 kJ/mol)

NS(=O)(=O)c1nccc(/C=N/O)n1

| conformer | shape | energy above the lowest (kJ/mol) |
| --- | --- | --- |
| 1 | H14-N1-S2-O3 179°; N1-S2-C5-N6 -11°; C8-C9-C10-N11 -1°; C10-N11-O12-H19 180° | 0.00 |
| 2 | H14-N1-S2-O3 -179°; N1-S2-C5-N6 -169°; C8-C9-C10-N11 -2°; C10-N11-O12-H19 179° | 2.33 |
| 3 | H14-N1-S2-O3 -16°; N1-S2-C5-N6 -49°; C8-C9-C10-N11 -1°; C10-N11-O12-H19 179° | 6.10 |
| 4 | H14-N1-S2-O3 8°; N1-S2-C5-N6 -130°; C8-C9-C10-N11 -1°; C10-N11-O12-H19 179° | 6.72 |
| 5 | H14-N1-S2-O3 2°; N1-S2-C5-N6 0°; C8-C9-C10-N11 1°; C10-N11-O12-H19 -180° | 9.11 |

O=C(O)CC(=O)C(=O)S

| conformer | shape | energy above the lowest (kJ/mol) |
| --- | --- | --- |
| 1 | O1-C2-O3-H10 0°; O1-C2-C4-C5 12°; C2-C4-C5-O6 -113°; C4-C5-C7-O8 8°; C5-C7-S9-H13 -1° | 0.00 |
| 2 | O1-C2-O3-H10 2°; O1-C2-C4-C5 -156°; C2-C4-C5-O6 -121°; C4-C5-C7-O8 3°; C5-C7-S9-H13 -1° | 2.79 |
| 3 | O1-C2-O3-H10 0°; O1-C2-C4-C5 15°; C2-C4-C5-O6 -116°; C4-C5-C7-O8 8°; C5-C7-S9-H13 179° | 2.90 |
| 4 | O1-C2-O3-H10 -2°; O1-C2-C4-C5 155°; C2-C4-C5-O6 122°; C4-C5-C7-O8 -3°; C5-C7-S9-H13 -180° | 5.66 |

O=S(=O)(NCc1ccc(OC(F)(F)F)cc1)c1cn[nH]n1

| conformer | shape | energy above the lowest (kJ/mol) |
| --- | --- | --- |
| 1 | O1-S2-N4-C5 -44°; S2-N4-C5-C6 -79°; N4-C5-C6-C7 -73°; C8-C9-O10-C11 101°; C9-O10-C11-F12 -55° | 0.00 |
| 2 | O1-S2-N4-C5 -43°; S2-N4-C5-C6 -81°; N4-C5-C6-C7 100°; C8-C9-O10-C11 90°; C9-O10-C11-F12 179° | 5.29 |
| 3 | O1-S2-N4-C5 -157°; S2-N4-C5-C6 -69°; N4-C5-C6-C7 -57°; C8-C9-O10-C11 15°; C9-O10-C11-F12 -68° | 9.28 |
| 4 | O1-S2-N4-C5 52°; S2-N4-C5-C6 -161°; N4-C5-C6-C7 55°; C8-C9-O10-C11 -177°; C9-O10-C11-F12 -62° | 10.76 |

CN(C)c1ncncc1OC(=O)c1nnn(C(=O)O)n1

| conformer | shape | energy above the lowest (kJ/mol) |
| --- | --- | --- |
| 1 | C1-N2-C4-N5 136°; C8-C9-O10-C11 95°; C9-O10-C11-O12 -8°; O10-C11-C13-N14 -14°; N15-N16-C17-O18 0°; hydrogen bond O19-H···N20 2.04 Å | 0.00 |
| 2 | C1-N2-C4-N5 -138°; C8-C9-O10-C11 -103°; C9-O10-C11-O12 6°; O10-C11-C13-N14 -171°; N15-N16-C17-O18 -180°; hydrogen bond O19-H···N15 2.04 Å | 1.23 |
| 3 | C1-N2-C4-N5 156°; C8-C9-O10-C11 -77°; C9-O10-C11-O12 0°; O10-C11-C13-N14 6°; N15-N16-C17-O18 179°; hydrogen bond O19-H···N15 2.03 Å | 4.53 |
| 4 | C1-N2-C4-N5 4°; C8-C9-O10-C11 -87°; C9-O10-C11-O12 7°; O10-C11-C13-N14 17°; N15-N16-C17-O18 1° | 5.17 |
| 5 | C1-N2-C4-N5 158°; C8-C9-O10-C11 -75°; C9-O10-C11-O12 1°; O10-C11-C13-N14 12°; N15-N16-C17-O18 179° | 7.12 |

C=CCCc1cccc(C#N)c1

| conformer | shape | energy above the lowest (kJ/mol) |
| --- | --- | --- |
| 1 | C1-C2-C3-C4 114°; C2-C3-C4-C5 -67°; C3-C4-C5-C6 -84° | 0.00 |
| 2 | C1-C2-C3-C4 -115°; C2-C3-C4-C5 66°; C3-C4-C5-C6 -97° | 0.16 |
| 3 | C1-C2-C3-C4 -117°; C2-C3-C4-C5 -179°; C3-C4-C5-C6 -89° | 0.50 |
| 4 | C1-C2-C3-C4 117°; C2-C3-C4-C5 179°; C3-C4-C5-C6 -88° | 0.54 |
| 5 | C1-C2-C3-C4 -116°; C2-C3-C4-C5 -63°; C3-C4-C5-C6 -77° | 0.73 |

CC(=O)Nc1cccc(C(F)F)c1

| conformer | shape | energy above the lowest (kJ/mol) |
| --- | --- | --- |
| 1 | C1-C2-N4-C5 -177°; C2-N4-C5-C6 -4°; C8-C9-C10-F11 -40° | 0.00 |
| 2 | C1-C2-N4-C5 175°; C2-N4-C5-C6 -170°; C8-C9-C10-F11 -124° | 0.96 |
| 3 | C1-C2-N4-C5 -3°; C2-N4-C5-C6 -135°; C8-C9-C10-F11 28° | 11.36 |
| 4 | C1-C2-N4-C5 -3°; C2-N4-C5-C6 49°; C8-C9-C10-F11 37° | 12.29 |